Enthalpies of isomers, calculated (isolated molecules, 298.15 K):

**C7H8O3 (±1.9 kJ/mol)**

{"isomer": "O=C(O)/C=C/C=C/C=C/O", "delta_h_relative_to_the_lowest_isomer_listed_kj_per_mol": 0.0}
{"isomer": "COC(=O)[C@@H]1C=C1C(C)=O", "delta_h_relative_to_the_lowest_isomer_listed_kj_per_mol": 149.7}

**C14H21Cl2N3 (±1.2 kJ/mol)**

{"isomer": "Cc1c(C[C@@H]2CCC[C@@H](N(C)C)C2)nnc(Cl)c1Cl", "delta_h_relative_to_the_lowest_isomer_listed_kj_per_mol": 3.9}
{"isomer": "Cc1c(C[C@@H]2CCC[C@H](N(C)C)C2)nnc(Cl)c1Cl", "delta_h_relative_to_the_lowest_isomer_listed_kj_per_mol": 0.0}

**C7H9NO3 (±0.9 kJ/mol)**

{"isomer": "CC(=O)/C=C\\[C@@H]1C[C@@H]1[N+](=O)[O-]", "delta_h_relative_to_the_lowest_isomer_listed_kj_per_mol": 9.7}
{"isomer": "CC(=O)/C=C\\[C@@H]1C[C@H]1[N+](=O)[O-]", "delta_h_relative_to_the_lowest_isomer_listed_kj_per_mol": 7.7}
{"isomer": "CC(=O)/C=C/[C@@H]1C[C@@H]1[N+](=O)[O-]", "delta_h_relative_to_the_lowest_isomer_listed_kj_per_mol": 13.8}
{"isomer": "CC(=O)/C=C/[C@@H]1C[C@H]1[N+](=O)[O-]", "delta_h_relative_to_the_lowest_isomer_listed_kj_per_mol": 0.0}

**C6H7BrO2 (±1.7 kJ/mol)**

{"isomer": "C#C[C@@H](O)CC(=O)CBr", "delta_h_relative_to_the_lowest_isomer_listed_kj_per_mol": 122.3}
{"isomer": "OCCc1ccc(Br)o1", "delta_h_relative_to_the_lowest_isomer_listed_kj_per_mol": 13.2}
{"isomer": "CC#C[C@@H](Br)CC(=O)O", "delta_h_relative_to_the_lowest_isomer_listed_kj_per_mol": 19.8}
{"isomer": "O=C(Br)CC(=O)C1CC1", "delta_h_relative_to_the_lowest_isomer_listed_kj_per_mol": 0.0}